Calculated bond dissociation enthalpies of C=CCCC(OC)OC (isolated molecules, 298.15 K, ±0.02 eV)

| bond | radicals formed | bond dissociation enthalpy (eV) |
| --- | --- | --- |
| C-C | allyl radical, [CH2]C=C + [CH2]C(OC)OC | 3.295 |
| C-O | C=CCCC([O])OC + methyl radical, [CH3] | 3.541 |
| C-H | C=C[CH]CC(OC)OC + hydrogen atom, [H] | 3.691 |
| C-O | C=CCC[CH]OC + methoxy radical, C[O] | 3.854 |
| C-C | [CH2]CC=C + CO[CH]OC | 3.862 |
| C-H | C=CCC[C](OC)OC + hydrogen atom, [H] | 4.163 |
| C-H | [CH2]OC(CCC=C)OC + hydrogen atom, [H] | 4.179 |
| C-H | C=CC[CH]C(OC)OC + hydrogen atom, [H] | 4.336 |
| C-C | vinyl radical, [CH]=C + [CH2]CC(OC)OC | 4.339 |
| C-H | C=[C]CCC(OC)OC + hydrogen atom, [H] | 4.671 |
| C-H | [CH]=CCCC(OC)OC + hydrogen atom, [H] | 4.815 |